## Calculated conformers (gas phase, atoms numbered as in the SMILES, hydrogens last, from a machine-learned potential, ±0.4 kJ/mol)

### O=C(Cc1ccncc1)SCCCl

conformer	shape	relative energy (kJ/mol)
1	O1-C2-C3-C4 -79°; C2-C3-C4-C5 71°; O1-C2-S10-C11 3°; C2-S10-C11-C12 79°; S10-C11-C12-Cl13 178°	0.0
2	O1-C2-C3-C4 -81°; C2-C3-C4-C5 72°; O1-C2-S10-C11 3°; C2-S10-C11-C12 -81°; S10-C11-C12-Cl13 -179°	0.8
3	O1-C2-C3-C4 77°; C2-C3-C4-C5 101°; O1-C2-S10-C11 -3°; C2-S10-C11-C12 -79°; S10-C11-C12-Cl13 -66°	2.0
4	O1-C2-C3-C4 -82°; C2-C3-C4-C5 -93°; O1-C2-S10-C11 4°; C2-S10-C11-C12 78°; S10-C11-C12-Cl13 65°	2.1

### O=C(Cc1ccncc1)SCO

conformer	shape	relative energy (kJ/mol)
1	O1-C2-C3-C4 -81°; C2-C3-C4-C5 75°; O1-C2-S10-C11 6°; C2-S10-C11-O12 -67°; S10-C11-O12-H21 70°; hydrogen bond O12-H···O1 2.14 Å	0.0
2	O1-C2-C3-C4 -85°; C2-C3-C4-C5 68°; O1-C2-S10-C11 5°; C2-S10-C11-O12 -67°; S10-C11-O12-H21 70°; hydrogen bond O12-H···O1 2.14 Å	0.0
3	O1-C2-C3-C4 79°; C2-C3-C4-C5 -81°; O1-C2-S10-C11 -5°; C2-S10-C11-O12 67°; S10-C11-O12-H21 -70°; hydrogen bond O12-H···O1 2.14 Å	0.1
4	O1-C2-C3-C4 74°; C2-C3-C4-C5 -72°; O1-C2-S10-C11 1°; C2-S10-C11-O12 -66°; S10-C11-O12-H21 71°; hydrogen bond O12-H···O1 2.16 Å	0.6

### O=C(Cc1ccncc1)SCc1ccc(F)cc1

conformer	shape	relative energy (kJ/mol)
1	O1-C2-C3-C4 93°; C2-C3-C4-C5 119°; O1-C2-S10-C11 -21°; C2-S10-C11-C12 -65°; S10-C11-C12-C13 115°	0.0
2	O1-C2-C3-C4 79°; C2-C3-C4-C5 105°; O1-C2-S10-C11 -6°; C2-S10-C11-C12 -87°; S10-C11-C12-C13 92°	0.1
3	O1-C2-C3-C4 76°; C2-C3-C4-C5 92°; O1-C2-S10-C11 -6°; C2-S10-C11-C12 -88°; S10-C11-C12-C13 91°	0.3
4	O1-C2-C3-C4 80°; C2-C3-C4-C5 111°; O1-C2-S10-C11 -2°; C2-S10-C11-C12 -172°; S10-C11-C12-C13 86°	4.8
5	O1-C2-C3-C4 -85°; C2-C3-C4-C5 70°; O1-C2-S10-C11 2°; C2-S10-C11-C12 178°; S10-C11-C12-C13 85°	5.0